A relaxed molecule, calculated positions (Å). Atoms in no particular order

atom x y z
O1 1.924 0.436 -1.135
C2 -0.426 -0.248 0.996
O3 0.226 -0.377 -2.914
H4 0.198 2.359 -1.102
O5 -0.247 1.685 -1.625
H6 -1.522 -0.670 -0.815
H7 0.800 -1.779 1.844
H8 -1.319 0.877 2.534
H9 1.692 -0.379 1.269
P10 0.518 0.292 -1.507
C11 -0.502 -0.718 -0.435
H12 -0.146 -1.745 -0.531
C13 -1.379 0.530 1.513
C14 0.776 -0.690 1.774
H15 0.878 -0.126 -3.575
H16 0.764 -0.279 2.780
H17 -2.238 0.833 0.928

Bonds of each atom but hydrogen, with their lengths:
O1: P10 1.461
C2: C11 1.508, C13 1.334, C14 1.498
O3: P10 1.585, H15 0.962
O5: H4 0.962, P10 1.594
P10: O1 1.461, O3 1.585, O5 1.594, C11 1.792
C11: C2 1.508, H6 1.090, P10 1.792, H12 1.091
C13: C2 1.334, H8 1.080, H17 1.083
C14: C2 1.498, H7 1.092, H9 1.091, H16 1.087

Double bonds: O1=P10, C2=C13

SMILES: C=C(C)CP(=O)(O)O

Atoms in the order of the SMILES: C13, C2, C14, C11, P10, O1, O3, O5